# Computed conformers (isolated molecules, atoms numbered as in the SMILES, hydrogens last, ±0.4 kJ/mol)

## C=C[C@@H](O/C=C/C(=C)C)N(C)C

conformer,shape,energy above the lowest (kJ/mol)
1,C1-C2-C3-O4 -155°; C2-C3-O4-C5 -78°; C3-O4-C5-C6 4°; C5-C6-C7-C8 180°; C2-C3-N10-C11 -66°,0.0
2,C1-C2-C3-O4 125°; C2-C3-O4-C5 -71°; C3-O4-C5-C6 -179°; C5-C6-C7-C8 -179°; C2-C3-N10-C11 -58°,3.8
3,C1-C2-C3-O4 136°; C2-C3-O4-C5 -162°; C3-O4-C5-C6 -6°; C5-C6-C7-C8 179°; C2-C3-N10-C11 75°,4.1
4,C1-C2-C3-O4 -153°; C2-C3-O4-C5 49°; C3-O4-C5-C6 172°; C5-C6-C7-C8 -179°; C2-C3-N10-C11 -67°,6.3
5,C1-C2-C3-O4 122°; C2-C3-O4-C5 -83°; C3-O4-C5-C6 2°; C5-C6-C7-C8 180°; C2-C3-N10-C11 178°,9.2

## C=C[C@@H](O/C=C\C(=C)C)N(C)C

conformer,shape,energy above the lowest (kJ/mol)
1,C1-C2-C3-O4 1°; C2-C3-O4-C5 -83°; C3-O4-C5-C6 174°; C5-C6-C7-C8 -179°; C2-C3-N10-C11 -62°,0.0
2,C1-C2-C3-O4 10°; C2-C3-O4-C5 -135°; C3-O4-C5-C6 -170°; C5-C6-C7-C8 -180°; C2-C3-N10-C11 -62°,1.8
3,C1-C2-C3-O4 125°; C2-C3-O4-C5 -74°; C3-O4-C5-C6 -179°; C5-C6-C7-C8 -179°; C2-C3-N10-C11 174°,6.9
4,C1-C2-C3-O4 0°; C2-C3-O4-C5 -171°; C3-O4-C5-C6 178°; C5-C6-C7-C8 178°; C2-C3-N10-C11 74°,8.2

## C=C[C@@H](O/C=C/C(=C)C)OC(C)=O

conformer,shape,energy above the lowest (kJ/mol)
1,C1-C2-C3-O4 132°; C2-C3-O4-C5 -167°; C3-O4-C5-C6 0°; C5-C6-C7-C8 180°; C2-C3-O10-C11 107°,0.0
2,C1-C2-C3-O4 126°; C2-C3-O4-C5 -167°; C3-O4-C5-C6 -161°; C5-C6-C7-C8 180°; C2-C3-O10-C11 142°,0.6
3,C1-C2-C3-O4 -130°; C2-C3-O4-C5 -161°; C3-O4-C5-C6 -165°; C5-C6-C7-C8 180°; C2-C3-O10-C11 143°,1.8
4,C1-C2-C3-O4 -127°; C2-C3-O4-C5 -165°; C3-O4-C5-C6 2°; C5-C6-C7-C8 179°; C2-C3-O10-C11 113°,2.5

## C=C[C@@H](O/C=C/C(=C)C)OC(F)(F)F

conformer,shape,energy above the lowest (kJ/mol)
1,C1-C2-C3-O4 128°; C2-C3-O4-C5 -170°; C3-O4-C5-C6 -178°; C5-C6-C7-C8 -180°; C2-C3-O10-C11 107°,0.0
2,C1-C2-C3-O4 9°; C2-C3-O4-C5 -168°; C3-O4-C5-C6 -167°; C5-C6-C7-C8 -180°; C2-C3-O10-C11 108°,0.8
3,C1-C2-C3-O4 -126°; C2-C3-O4-C5 -167°; C3-O4-C5-C6 -168°; C5-C6-C7-C8 179°; C2-C3-O10-C11 113°,1.1
4,C1-C2-C3-O4 125°; C2-C3-O4-C5 -164°; C3-O4-C5-C6 -5°; C5-C6-C7-C8 -180°; C2-C3-O10-C11 88°,2.2

## C=C[C@@H](O/C=C/C(=C)C)P(C)C

conformer,shape,energy above the lowest (kJ/mol)
1,C1-C2-C3-O4 -8°; C2-C3-O4-C5 -76°; C3-O4-C5-C6 179°; C5-C6-C7-C8 179°; C2-C3-P10-C11 -75°,0.0
2,C1-C2-C3-O4 -3°; C2-C3-O4-C5 -133°; C3-O4-C5-C6 -172°; C5-C6-C7-C8 -180°; C2-C3-P10-C11 -74°,4.1
3,C1-C2-C3-O4 -14°; C2-C3-O4-C5 -80°; C3-O4-C5-C6 6°; C5-C6-C7-C8 -180°; C2-C3-P10-C11 46°,6.5
4,C1-C2-C3-O4 -12°; C2-C3-O4-C5 -165°; C3-O4-C5-C6 -172°; C5-C6-C7-C8 -180°; C2-C3-P10-C11 49°,8.8
5,C1-C2-C3-O4 -12°; C2-C3-O4-C5 -155°; C3-O4-C5-C6 -5°; C5-C6-C7-C8 178°; C2-C3-P10-C11 48°,9.5

## C=C[C@@H](O/C=C/C(=C)C)c1ccc(C)cc1

conformer,shape,energy above the lowest (kJ/mol)
1,C1-C2-C3-O4 -131°; C2-C3-O4-C5 -163°; C3-O4-C5-C6 -3°; C5-C6-C7-C8 179°; C2-C3-C10-C11 94°,0.0
2,C1-C2-C3-O4 125°; C2-C3-O4-C5 -167°; C3-O4-C5-C6 -1°; C5-C6-C7-C8 179°; C2-C3-C10-C11 -81°,1.2
3,C1-C2-C3-O4 0°; C2-C3-O4-C5 -173°; C3-O4-C5-C6 -177°; C5-C6-C7-C8 180°; C2-C3-C10-C11 -67°,3.8
4,C1-C2-C3-O4 -5°; C2-C3-O4-C5 -82°; C3-O4-C5-C6 9°; C5-C6-C7-C8 -179°; C2-C3-C10-C11 -52°,4.6
5,C1-C2-C3-O4 124°; C2-C3-O4-C5 -175°; C3-O4-C5-C6 -180°; C5-C6-C7-C8 180°; C2-C3-C10-C11 -85°,4.7